## Calculated conformers (gas phase, atoms numbered as in the SMILES, hydrogens last, machine-learned potential, ±0.004 eV)

### CCO[C@@H]1CN[C@@H]1C(=O)CNC

conformer  shape                                                                                                                          ΔE (eV)
1          C1-C2-O3-C4 180°; C2-O3-C4-C5 -72°; N6-C7-C8-O9 -2°; C7-C8-C10-N11 15°; C8-C10-N11-C12 -175°; hydrogen bond N11-H···O3 2.14 Å  0.000
2          C1-C2-O3-C4 -179°; C2-O3-C4-C5 -71°; N6-C7-C8-O9 -1°; C7-C8-C10-N11 166°; C8-C10-N11-C12 160°                                  0.044
3          C1-C2-O3-C4 -74°; C2-O3-C4-C5 -69°; N6-C7-C8-O9 -2°; C7-C8-C10-N11 166°; C8-C10-N11-C12 -71°                                   0.060
4          C1-C2-O3-C4 179°; C2-O3-C4-C5 -74°; N6-C7-C8-O9 1°; C7-C8-C10-N11 -33°; C8-C10-N11-C12 -79°                                    0.063
5          C1-C2-O3-C4 180°; C2-O3-C4-C5 -74°; N6-C7-C8-O9 0°; C7-C8-C10-N11 107°; C8-C10-N11-C12 64°; hydrogen bond N11-H···O3 2.16 Å    0.096

### CCO[C@@H]1CN[C@H]1C(=O)CNC

conformer  shape                                                                                          ΔE (eV)
1          C1-C2-O3-C4 68°; C2-O3-C4-C5 169°; N6-C7-C8-O9 -164°; C7-C8-C10-N11 162°; C8-C10-N11-C12 160°  0.000
2          C1-C2-O3-C4 178°; C2-O3-C4-C5 177°; N6-C7-C8-O9 5°; C7-C8-C10-N11 170°; C8-C10-N11-C12 -72°    0.002
3          C1-C2-O3-C4 180°; C2-O3-C4-C5 -78°; N6-C7-C8-O9 9°; C7-C8-C10-N11 178°; C8-C10-N11-C12 -74°    0.005
4          C1-C2-O3-C4 179°; C2-O3-C4-C5 48°; N6-C7-C8-O9 4°; C7-C8-C10-N11 -156°; C8-C10-N11-C12 -163°   0.029
5          C1-C2-O3-C4 179°; C2-O3-C4-C5 48°; N6-C7-C8-O9 3°; C7-C8-C10-N11 173°; C8-C10-N11-C12 -73°     0.049

### CCO[C@@H]1CN[C@]2(Cl)CCCO[C@@H]2[C@@H]2CCC[C@H](O)[C@@H]21

conformer  shape                                                                                                                                                                                 ΔE (eV)
1          C1-C2-O3-C4 -178°; C2-O3-C4-C5 -86°; C17-C18-O19-H45 52°                                                                                                                              0.000
2          C1-C2-O3-C4 178°; C2-O3-C4-C5 -92°; C17-C18-O19-H45 164°                                                                                                                              0.026
3          C1-C2-O3-C4 -60°; C2-O3-C4-C5 -55°; C17-C18-O19-H45 -52°                                                                                                                              0.036
4          C1-C2-O3-C4 128°; C2-O3-C4-C5 -72°; C17-C18-O19-H45 -50°                                                                                                                              0.058
5          C1-C2-O3-C4 -176°; C2-O3-C4-C5 -75°; C17-C18-O19-H45 53°; N6 on C7 axial; Cl8 on C7 equatorial; C14 on C13 equatorial; C13 on C14 equatorial; O19 on C18 equatorial; C4 on C20 axial  0.103

### CCO[C@@H]1CN[C@@]2(S(C)(=O)=O)[C@@H](OC)SCC[C@H]2[C@@H]1O

conformer  shape                                                                                                                                                               ΔE (eV)
1          C1-C2-O3-C4 172°; C2-O3-C4-C5 -178°; N6-C7-S8-C9 33°; C7-C12-O13-C14 -154°; C18-C19-O20-H43 -49°; hydrogen bond O20-H···O10 1.74 Å                                  0.000
2          C1-C2-O3-C4 -176°; C2-O3-C4-C5 -71°; N6-C7-S8-C9 -176°; C7-C12-O13-C14 -161°; C18-C19-O20-H43 -91°; hydrogen bond O20-H···O3 1.95 Å                                 0.044
3          C1-C2-O3-C4 63°; C2-O3-C4-C5 177°; N6-C7-S8-C9 33°; C7-C12-O13-C14 -153°; C18-C19-O20-H43 -48°; hydrogen bond O20-H···O11 1.74 Å                                    0.049
4          C1-C2-O3-C4 70°; C2-O3-C4-C5 -98°; N6-C7-S8-C9 -166°; C7-C12-O13-C14 -162°; C18-C19-O20-H43 -87°; hydrogen bond N6-H···O13 2.06 Å; hydrogen bond O20-H···O3 1.98 Å  0.083
5          C1-C2-O3-C4 81°; C2-O3-C4-C5 -149°; N6-C7-S8-C9 -48°; C7-C12-O13-C14 -163°; C18-C19-O20-H43 -167°                                                                   0.133

### CCO[C@@H]1CN[C@@]2(S(C)(=O)=O)[C@@H](OC)SCC[C@H]2[C@H]1O

conformer  shape                                                                                                                                                                                                                                                                                    ΔE (eV)
1          C1-C2-O3-C4 -178°; C2-O3-C4-C5 -82°; N6-C7-S8-C9 33°; C7-C12-O13-C14 -151°; C18-C19-O20-H43 180°; O3 on C4 equatorial; S8 on C7 axial; C12 on C7 equatorial; C17 on C18 axial; O20 on C19 equatorial; N6 on C7 axial; S8 on C7 equatorial; O13 on C12 equatorial; C19 on C18 equatorial  0.000
2          C1-C2-O3-C4 -85°; C2-O3-C4-C5 -89°; N6-C7-S8-C9 33°; C7-C12-O13-C14 -152°; C18-C19-O20-H43 -179°; O3 on C4 equatorial; S8 on C7 axial; C12 on C7 equatorial; C17 on C18 axial; O20 on C19 equatorial; N6 on C7 axial; S8 on C7 equatorial; O13 on C12 equatorial; C19 on C18 equatorial  0.035
3          C1-C2-O3-C4 69°; C2-O3-C4-C5 -107°; N6-C7-S8-C9 33°; C7-C12-O13-C14 -153°; C18-C19-O20-H43 -175°; O3 on C4 equatorial; S8 on C7 axial; C12 on C7 equatorial; C17 on C18 axial; O20 on C19 equatorial; N6 on C7 axial; S8 on C7 equatorial; O13 on C12 equatorial; C19 on C18 equatorial  0.052
4          C1-C2-O3-C4 -177°; C2-O3-C4-C5 -79°; N6-C7-S8-C9 37°; C7-C12-O13-C14 -148°; C18-C19-O20-H43 179°                                                                                                                                                                                         0.122

### CCO[C@@H]1CN[C@@]2(S(C)(=O)=O)[C@H](OC)SCC[C@@H]2[C@@H]1O

conformer  shape                                                                                                                                                                                                                                                                                                                      ΔE (eV)
1          C1-C2-O3-C4 173°; C2-O3-C4-C5 -179°; N6-C7-S8-C9 141°; C7-C12-O13-C14 156°; C18-C19-O20-H43 -47°; O3 on C4 equatorial; S8 on C7 axial; C12 on C7 equatorial; C17 on C18 equatorial; O20 on C19 axial; N6 on C7 equatorial; S8 on C7 axial; O13 on C12 equatorial; C19 on C18 equatorial; hydrogen bond O20-H···O11 1.77 Å  0.000
2          C1-C2-O3-C4 172°; C2-O3-C4-C5 -177°; N6-C7-S8-C9 68°; C7-C12-O13-C14 155°; C18-C19-O20-H43 -68°; O3 on C4 equatorial; S8 on C7 axial; C12 on C7 equatorial; C17 on C18 equatorial; O20 on C19 axial; N6 on C7 equatorial; S8 on C7 axial; O13 on C12 equatorial; C19 on C18 equatorial; hydrogen bond O20-H···O11 1.87 Å   0.043
3          C1-C2-O3-C4 -84°; C2-O3-C4-C5 -88°; N6-C7-S8-C9 140°; C7-C12-O13-C14 154°; C18-C19-O20-H43 -44°; O3 on C4 equatorial; S8 on C7 axial; C12 on C7 equatorial; C17 on C18 equatorial; O20 on C19 axial; N6 on C7 equatorial; S8 on C7 axial; O13 on C12 equatorial; C19 on C18 equatorial; hydrogen bond O20-H···O11 1.77 Å   0.122
4          C1-C2-O3-C4 63°; C2-O3-C4-C5 173°; N6-C7-S8-C9 58°; C7-C12-O13-C14 161°; C18-C19-O20-H43 -59°; O3 on C4 equatorial; S8 on C7 axial; C12 on C7 equatorial; C17 on C18 equatorial; O20 on C19 axial; N6 on C7 equatorial; S8 on C7 axial; O13 on C12 equatorial; C19 on C18 equatorial; hydrogen bond O20-H···O10 1.81 Å     0.215
5          C1-C2-O3-C4 -106°; C2-O3-C4-C5 -173°; N6-C7-S8-C9 45°; C7-C12-O13-C14 164°; C18-C19-O20-H43 -50°; hydrogen bond O20-H···O11 1.78 Å                                                                                                                                                                                         0.272